## Computed conformers (gas phase, atoms numbered as in the SMILES, hydrogens last, ±0.004 eV)

### c1nnc2cc(CCN3CC[C@@H]4CCCSC[C@H]4CC3)nnc2n1

conformer: shape | energy above the lowest (eV)
1: C5-C6-C7-C8 -123°; C6-C7-C8-N9 48°; C7-C8-N9-C10 83° | 0.000
2: C5-C6-C7-C8 63°; C6-C7-C8-N9 41°; C7-C8-N9-C10 74° | 0.043
3: C5-C6-C7-C8 100°; C6-C7-C8-N9 -62°; C7-C8-N9-C10 154° | 0.104
4: C5-C6-C7-C8 -115°; C6-C7-C8-N9 55°; C7-C8-N9-C10 76° | 0.146
5: C5-C6-C7-C8 114°; C6-C7-C8-N9 -63°; C7-C8-N9-C10 -53° | 0.195

### c1nnc2cc(CCc3ccc4nonc4c3)ccc2n1

1: C5-C6-C7-C8 -88°; C6-C7-C8-C9 -61°; C7-C8-C9-C10 -73° | 0.000
2: C5-C6-C7-C8 101°; C6-C7-C8-C9 -62°; C7-C8-C9-C10 -74° | 0.003
3: C5-C6-C7-C8 -104°; C6-C7-C8-C9 60°; C7-C8-C9-C10 71° | 0.003
4: C5-C6-C7-C8 109°; C6-C7-C8-C9 -59°; C7-C8-C9-C10 -70° | 0.005

### c1nnc2cc(O[C@@H]3C[C@@H]4CCC[C@@H]43)cnc2n1

1: C5-C6-O7-C8 -3°; C6-O7-C8-C9 -179° | 0.000
2: C5-C6-O7-C8 -1°; C6-O7-C8-C9 176° | 0.087
3: C5-C6-O7-C8 1°; C6-O7-C8-C9 173° | 0.088
4: C5-C6-O7-C8 0°; C6-O7-C8-C9 -73° | 0.117
5: C5-C6-O7-C8 178°; C6-O7-C8-C9 -71° | 0.132

### c1nnc2cc(O[C@@H]3C[C@H]4CCC[C@H]43)cnc2n1

1: C5-C6-O7-C8 0°; C6-O7-C8-C9 175° | 0.000
2: C5-C6-O7-C8 -178°; C6-O7-C8-C9 172° | 0.114
3: C5-C6-O7-C8 178°; C6-O7-C8-C9 -73° | 0.118
4: C5-C6-O7-C8 0°; C6-O7-C8-C9 173° | 0.122

### c1nnc2ccc(O[C@@H]3CSC[C@@H]4CCNC[C@@H]43)cc2n1

1: C6-C7-O8-C9 177°; C7-O8-C9-C10 -79°; O8 on C9 equatorial; C14 on C13 equatorial; C17 on C18 axial; C12 on C13 axial; C9 on C18 equatorial | 0.000
2: C6-C7-O8-C9 -5°; C7-O8-C9-C10 -76°; O8 on C9 equatorial; C14 on C13 equatorial; C17 on C18 axial; C12 on C13 axial; C9 on C18 equatorial | 0.089
3: C6-C7-O8-C9 19°; C7-O8-C9-C10 -169°; O8 on C9 equatorial; C14 on C13 equatorial; C17 on C18 axial; C12 on C13 axial; C9 on C18 equatorial | 0.095
4: C6-C7-O8-C9 -176°; C7-O8-C9-C10 -159° | 0.245

### c1nnc2ccc(O[C@@H]3CSC[C@@H]4CCNC[C@H]43)cc2n1

1: C6-C7-O8-C9 178°; C7-O8-C9-C10 -80°; O8 on C9 equatorial; C14 on C13 equatorial; C17 on C18 equatorial; C12 on C13 equatorial; C9 on C18 equatorial | 0.000
2: C6-C7-O8-C9 179°; C7-O8-C9-C10 -76° | 0.263
3: C6-C7-O8-C9 178°; C7-O8-C9-C10 -78° | 0.286
4: C6-C7-O8-C9 172°; C7-O8-C9-C10 -71° | 0.296
5: C6-C7-O8-C9 173°; C7-O8-C9-C10 -129° | 0.364